Calculated bond dissociation enthalpies (isolated molecules, 298.15 K, some bonds left out, machine-learned potential, ±2 kJ/mol):

COCCC(=O)OO

bond: radicals formed; bond dissociation enthalpy (kJ/mol)
C-O: [CH3] + [O]CCC(=O)OO; 355.6
C-O: C[O] + [CH2]CC(=O)OO; 361.6
C-C: [CH2]OC + [CH2]C(=O)OO; 349.5
C-O: COCC[C]=O + [O]O; 348.3
O-O: COCCC([O])=O + [OH]; 193.8
C-H: [CH2]OCCC(=O)OO + [H]; 406.2
C-H: CO[CH]CC(=O)OO + [H]; 400.8
C-H: COC[CH]C(=O)OO + [H]; 400.8
O-H: COCCC(=O)O[O] + [H]; 406.3

CC(C)CNC(=O)CC=[N+]=[N-]

C-C: [CH3] + C[CH]CNC(=O)CC=[N+]=[N-]; 376.1
C-C: C[CH]C + [CH2]NC(=O)CC=[N+]=[N-]; 347.4
C-N: [CH2]C(C)C + [N-]=[N+]=CCC([NH])=O; 405.5
C-N: CC(C)C[NH] + [N-]=[N+]=CC[C]=O; 404.0
C-C: CC(C)CN[C]=O + [CH2]C=[N+]=[N-]; 287.0
C-C: [CH2]C(=O)NCC(C)C + [CH]=[N+]=[N-]; 342.3
C-H: [CH2]C(C)CNC(=O)CC=[N+]=[N-] + [H]; 425.9
C-H: C[C](C)CNC(=O)CC=[N+]=[N-] + [H]; 408.1
C-H: CC(C)[CH]NC(=O)CC=[N+]=[N-] + [H]; 396.1
N-H: CC(C)C[N]C(=O)CC=[N+]=[N-] + [H]; 448.3
C-H: CC(C)CNC(=O)[CH]C=[N+]=[N-] + [H]; 315.5
C-H: CC(C)CNC(=O)C[C]=[N+]=[N-] + [H]; 400.1